# Calculated conformers of NCCSCOC(F)(F)F (gas phase, atoms numbered as in the SMILES, hydrogens last, machine-learned potential, ±0.004 eV)

conformer: shape | ΔE (eV)
- 1: H11-N1-C2-C3 176°; N1-C2-C3-S4 59°; C2-C3-S4-C5 70°; C3-S4-C5-O6 -81°; S4-C5-O6-C7 180° | 0.000
- 2: H11-N1-C2-C3 -173°; N1-C2-C3-S4 69°; C2-C3-S4-C5 -81°; C3-S4-C5-O6 -71°; S4-C5-O6-C7 149° | 0.004
- 3: H11-N1-C2-C3 178°; N1-C2-C3-S4 63°; C2-C3-S4-C5 74°; C3-S4-C5-O6 70°; S4-C5-O6-C7 -161° | 0.007
- 4: H11-N1-C2-C3 62°; N1-C2-C3-S4 61°; C2-C3-S4-C5 76°; C3-S4-C5-O6 69°; S4-C5-O6-C7 -170° | 0.017
- 5: H11-N1-C2-C3 -77°; N1-C2-C3-S4 58°; C2-C3-S4-C5 -96°; C3-S4-C5-O6 -76°; S4-C5-O6-C7 168° | 0.018